Calculated geometry (gas phase, Å, at the energy minimum):

**FC(F)(F)O[C@H]1OCCC[C@@H]1Oc1cccn1C[C@@H]1NCCCS1, C15H21F3N2O3S**

45
C15H21F3N2O3S
H -3.374 -0.294 1.761
H 0.549 -2.884 1.226
C 0.782 1.736 1.838
C 3.046 3.596 -1.011
C 1.166 2.165 -1.888
F 1.056 -5.286 -0.092
H 0.885 1.451 -2.663
C 1.131 2.424 0.525
C -2.026 -1.538 -0.629
H 4.090 3.881 -1.125
C 2.624 2.581 -2.061
H 1.318 0.684 -0.479
H 2.441 4.502 -1.089
O -0.518 -0.642 1.081
O 0.687 -2.465 -0.710
C -0.034 -2.256 -1.932
H 1.105 2.362 2.669
N -0.630 1.480 1.988
S 2.892 2.939 0.670
H -1.850 -2.174 1.445
F 0.124 -5.180 1.835
H -3.699 2.162 2.870
H 0.539 3.336 0.418
H -0.485 -3.201 -2.244
C -1.277 0.338 1.620
H -1.646 -1.087 -2.709
H 0.727 -1.980 -2.658
H -1.245 3.311 2.898
C -1.221 -1.795 0.636
N 0.844 1.574 -0.595
H 1.317 0.789 1.901
C -2.778 1.739 2.509
C -0.110 -2.802 0.365
C -2.612 0.446 1.926
O -0.789 -4.056 0.149
H 3.269 1.702 -1.996
H 2.754 3.017 -3.055
H -2.748 -0.744 -0.452
C -1.089 -1.180 -1.776
F -0.865 -6.209 0.221
C -1.554 2.348 2.534
H -0.617 -0.220 -1.567
H 0.524 3.042 -2.014
C -0.120 -5.158 0.520
H -2.581 -2.450 -0.860

Rotational constants (GHz): 0.335, 0.124, 0.107

**FC(F)(F)O[C@H]1OCNC[C@H]1CCCc1cccc2cncnc12, C16H18F3N3O2**

42
C16H18F3N3O2
H 2.832 -3.313 -1.776
C 1.677 -2.656 1.339
H 3.073 1.228 -0.628
C 2.676 -1.349 -0.889
F -1.005 -1.977 -0.481
C -1.013 1.724 -1.573
C 2.045 -3.408 0.201
H -3.087 3.488 -1.923
C 2.411 0.917 0.183
H 0.604 0.320 -1.678
C 2.319 -0.581 0.195
H 1.135 2.645 0.213
C -3.674 2.010 -0.695
N 0.821 -2.539 3.574
O -3.280 0.863 -1.473
C -1.491 2.935 -0.771
F -1.621 -1.482 1.524
H -0.925 3.823 -1.048
F -3.081 -1.663 -0.051
H 1.029 -4.315 2.571
H -3.568 1.762 0.362
H 0.726 -0.623 4.346
C 1.036 1.576 0.015
C 1.812 -1.252 1.345
O -1.685 0.077 0.033
H -1.178 1.952 -2.631
H -1.732 -0.275 -2.004
H -1.333 2.767 0.295
H 1.929 -4.484 0.213
N 1.465 -0.525 2.446
H 1.057 1.956 -2.089
N -2.916 3.188 -0.971
C -1.854 -1.234 0.244
H -4.720 2.161 -0.937
H 3.072 -0.858 -1.769
C -1.942 0.542 -1.315
C 0.466 1.365 -1.385
C 2.542 -2.757 -0.896
H 2.847 1.255 1.122
C 1.001 -1.196 3.471
C 1.160 -3.239 2.518
H 0.369 1.172 0.774

Rotational constants (GHz): 0.402, 0.191, 0.168

**FC(F)(F)O[C@H]1OCNC[C@@H]1CCCc1cccc2cncnc12, C16H18F3N3O2**

42
C16H18F3N3O2
C 3.679 -0.859 -2.378
N -2.488 1.409 -0.714
C 2.233 1.371 -2.659
H -1.308 -1.703 1.685
C -2.716 0.610 2.002
C 2.331 -1.412 -0.404
H 5.226 -2.277 -2.902
C 2.634 -0.540 -1.487
C -3.660 1.604 0.076
C 3.915 0.066 -3.421
H -0.237 -0.848 -1.048
C -1.396 0.397 1.270
H 1.251 -0.027 0.781
H -0.595 0.582 1.988
C 1.200 -1.085 0.525
H -2.554 0.541 -1.231
H -2.918 -0.190 2.712
H 4.691 -3.790 -1.015
H -1.203 2.417 0.555
H 2.871 -3.228 0.552
H -3.633 2.607 0.502
C 3.084 -2.555 -0.269
C 4.429 -2.045 -2.208
C -0.159 -1.394 -0.106
H 1.313 -1.658 1.448
H -0.412 1.239 -0.480
H 1.658 2.279 -2.789
F -3.066 3.111 4.414
O -2.555 1.843 2.744
H -0.198 -2.456 -0.359
F -4.603 2.697 2.975
C -1.339 -1.060 0.800
H -4.555 1.480 -0.524
C -3.536 2.184 3.591
H 4.707 -0.124 -4.138
F -3.968 1.155 4.327
C -1.296 1.416 0.131
N 3.216 1.165 -3.575
N 1.907 0.604 -1.648
H -2.268 -1.306 0.281
C 4.130 -2.879 -1.164
O -3.811 0.658 1.155

Rotational constants (GHz): 0.569, 0.094, 0.088

**FC(F)(F)O[C@H]1SC[C@H]2CNCC[C@H]2S1, C8H12F3NOS2**

27
C8H12F3NOS2
H -2.765 0.091 -2.783
H -1.841 -1.848 -3.262
H 0.219 -1.848 0.036
H -1.807 0.795 1.924
H -1.894 -1.074 0.473
O 2.294 1.552 1.571
C -0.210 -1.225 -1.987
C 0.002 -0.923 -0.496
C 1.769 0.221 1.384
C -1.680 -1.546 -2.229
F 3.081 1.146 3.620
S 0.320 -0.096 2.395
H -0.558 1.607 0.981
H -1.315 1.251 -1.376
C -2.006 0.516 -0.942
H -2.824 1.073 -0.483
C 3.342 1.639 2.407
S 1.477 0.130 -0.404
C -0.924 0.633 1.308
H 0.431 -2.051 -2.293
F 3.665 2.911 2.530
H -1.967 -2.397 -1.605
F 4.409 0.974 1.949
H 2.525 -0.500 1.685
H 0.068 -0.357 -2.591
N -2.562 -0.411 -1.931
C -1.249 -0.264 0.120

Rotational constants (GHz): 1.215, 0.249, 0.231

**FC(F)(F)O[C@H]1SCC[C@H]1/C=C/c1ccccc1, C13H13F3OS**

31
C13H13F3OS
H -0.016 2.989 0.542
H 0.247 1.298 -1.976
C -0.159 1.474 -0.977
S -1.856 3.306 -1.919
H -0.181 0.369 0.926
F -3.956 1.242 1.438
F -3.603 -0.121 -0.194
H 1.273 -0.734 -1.527
C 2.732 -3.812 0.617
C -3.521 1.160 0.193
H -2.116 0.923 -1.789
H 0.425 3.966 -2.312
F -4.353 1.846 -0.595
C 1.065 -3.293 2.270
C -0.192 3.878 -1.419
H 1.445 2.840 -0.441
C -1.663 1.683 -1.158
C 0.904 -0.729 -0.505
O -2.266 1.623 0.155
C 0.178 0.317 -0.094
C 0.658 -2.198 1.521
C 2.321 -2.716 -0.133
H 0.564 -3.521 3.200
H 2.419 -4.957 2.407
H 2.810 -2.492 -1.072
C 0.357 2.821 -0.470
H -0.280 4.856 -0.953
H -0.166 -1.591 1.870
H 3.538 -4.437 0.259
C 1.288 -1.887 0.311
C 2.106 -4.103 1.823

Rotational constants (GHz): 0.619, 0.188, 0.154